Deprotonation enthalpies, computed (gas phase, 298.15 K, ±0.5 kcal/mol)

CNc1ccc(CN)cc1Cc1nccs1

ion formed,atom,deprotonation enthalpy (kcal/mol)
C[N-]c1ccc(CN)cc1Cc1nccs1,N,357.4
CNc1ccc(C[NH-])cc1Cc1nccs1,N,392.3

CCCN=CCCN

ion formed,atom,deprotonation enthalpy (kcal/mol)
CCCN=CCC[NH-],N,393.3

O=P(O)(O)C1CCCC1CO

ion formed,atom,deprotonation enthalpy (kcal/mol)
O=P([O-])(O)C1CCCC1CO,O,324.9

CSC1CCC(NC(C)=O)C1

ion formed,atom,deprotonation enthalpy (kcal/mol)
CSC1CCC([N-]C(C)=O)C1,N,357.1
[CH2-]C(=O)NC1CCC(SC)C1,C,373.8